Isomers, computed (isolated molecules, 298.15 K, ±0.9 kJ/mol)

C13H23FN2O3S2:

isomer: ΔH relative to the lowest isomer listed (kJ/mol)
CCOc1ncsc1[C@@](C)(CS(N)(=O)=O)[C@H](F)C(C)(C)C: 0
CCOc1ncsc1[C@@](C)(CS(N)(=O)=O)[C@@H](F)C(C)(C)C: 10

C8H12O2:

CC/C=C(\C(=O)O)C1CC1: 3
CC/C=C(/C(=O)O)C1CC1: 0

C8H13NO:

CO[C@@H]1CCCC[C@@H]1C#N: 2
CO[C@@H]1CCCC[C@H]1C#N: 0

C10H19NO2:

CC(=O)O[C@@H]1CCC[C@H](C(C)C)N1: 12
CC(=O)O[C@@H]1CCC[C@@H](C(C)C)N1: 0